Calculated reaction energies (gas phase, 298.15 K, ±0.7 kcal/mol)

| reaction | heat of reaction (kcal/mol) | Gibbs energy of reaction (kcal/mol) | log10 K |
| --- | --- | --- | --- |
| Nc1cnco1 + nitric acid (O[N+](=O)[O-]) ⇌ Nc1cnc([N+](=O)[O-])o1 + water (O) | -21.1 | -20.0 | 14.7 |
| OB(O)c1cnco1 + chlorine (ClCl) ⇌ OB(O)c1ocnc1Cl + hydrogen chloride (Cl) | -27.0 | -26.3 | 19.3 |
| OCCc1cnco1 + methane (C) ⇌ CCc1cnco1 + methanol (CO) | 5.7 | 3.4 | -2.5 |
| OCc1cnco1 + nitric acid (O[N+](=O)[O-]) ⇌ O=[N+]([O-])c1ncoc1CO + water (O) | -26.6 | -24.6 | 18.1 |
| c1cc(-c2cnco2)ccn1 + nitric acid (O[N+](=O)[O-]) ⇌ O=[N+]([O-])c1cnccc1-c1cnco1 + water (O) | -22.3 | -20.8 | 15.2 |
| c1ccc(-c2cnco2)cc1 + nitric acid (O[N+](=O)[O-]) ⇌ O=[N+]([O-])c1ncoc1-c1ccccc1 + water (O) | -22.8 | -21.1 | 15.5 |
| c1ccc(Cc2cnco2)cc1 + methane (C) ⇌ toluene (Cc1ccccc1) + Cc1cnco1 | 2.0 | -0.8 | 0.6 |
| c1coc(-c2cnco2)c1 + chlorine (ClCl) ⇌ Clc1ncc(-c2ccco2)o1 + hydrogen chloride (Cl) | -25.7 | -25.1 | 18.4 |
| c1cocn1 + chlorine (ClCl) ⇌ Clc1ncco1 + hydrogen chloride (Cl) | -25.6 | -25.1 | 18.4 |
| c1ncc(C2CCC2)o1 + nitric acid (O[N+](=O)[O-]) ⇌ O=[N+]([O-])c1ncc(C2CCC2)o1 + water (O) | -20.5 | -19.3 | 14.1 |
| Brc1ccc(-c2ccccc2)o1 + nitric acid (O[N+](=O)[O-]) ⇌ O=[N+]([O-])c1cc(-c2ccccc2)oc1Br + water (O) | -24.9 | -23.4 | 17.2 |
| C#Cc1ccc(-c2ccccc2)o1 + chlorine (ClCl) ⇌ C#Cc1cc(Cl)c(-c2ccccc2)o1 + hydrogen chloride (Cl) | -25.4 | -24.8 | 18.2 |